Computed geometry (isolated molecules, Å, at the energy minimum)

**C1CC[C@@H]2SN[C@@H]3CNCC[C@]23SC1, C10H18N2S2**

32
C10H18N2S2
C 2.571 1.624 0.444
C 3.072 0.369 -0.279
C 2.029 -0.710 -0.602
C 0.962 -0.897 0.475
S 0.438 -2.652 0.626
N -1.232 -2.306 0.940
C -1.339 -0.876 1.245
C -2.784 -0.412 1.086
N -3.272 -0.443 -0.284
C -2.379 0.258 -1.197
C -0.917 -0.190 -1.133
C -0.362 -0.135 0.295
S -0.216 1.582 0.874
C 1.231 2.177 -0.040
H 3.331 2.400 0.327
H 2.491 1.436 1.515
H 3.859 -0.073 0.335
H 3.548 0.663 -1.216
H 1.542 -0.497 -1.553
H 2.558 -1.652 -0.751
H 1.370 -0.620 1.448
H -1.723 -2.471 0.068
H -1.007 -0.722 2.274
H -3.430 -1.030 1.709
H -2.859 0.616 1.447
H -3.425 -1.395 -0.592
H -2.431 1.320 -0.951
H -2.758 0.139 -2.211
H -0.326 0.445 -1.795
H -0.818 -1.212 -1.515
H 1.085 2.010 -1.109
H 1.189 3.255 0.119

Rotational constants (GHz): 0.816, 0.536, 0.395

**C1CC[C@@H]2SN[C@H]3CNCC[C@@]32SC1, C10H18N2S2**

32
C10H18N2S2
C -1.637 1.058 1.974
C -1.578 -0.381 2.494
C -0.546 -1.303 1.842
C -0.642 -1.238 0.326
S -0.261 -2.801 -0.555
N -0.025 -1.977 -2.046
C 0.786 -0.842 -1.643
C 1.193 0.145 -2.715
N 1.701 1.318 -2.001
C 2.408 1.006 -0.761
C 1.443 0.420 0.307
C 0.193 -0.141 -0.387
S -0.937 1.250 -0.805
C -2.162 1.216 0.541
H -0.667 1.548 2.070
H -2.320 1.605 2.629
H -1.396 -0.355 3.571
H -2.568 -0.825 2.359
H -0.734 -2.324 2.182
H 0.462 -1.049 2.170
H -1.685 -1.072 0.066
H -0.928 -1.662 -2.395
H 1.702 -1.308 -1.269
H 1.933 -0.331 -3.368
H 0.337 0.442 -3.323
H 2.273 1.892 -2.603
H 2.842 1.932 -0.390
H 3.239 0.304 -0.919
H 1.176 1.177 1.039
H 1.961 -0.390 0.829
H -2.948 0.484 0.348
H -2.618 2.201 0.430

Rotational constants (GHz): 0.742, 0.572, 0.424

**C1CC[C@@H]2c3n[nH]nc3O[C@H]2C1, C8H11N3O**

23
C8H11N3O
C 1.178 0.158 2.094
C 1.080 1.498 1.353
C -0.107 1.565 0.384
C 0.009 0.377 -0.551
C -0.989 -0.025 -1.585
N -1.718 0.423 -2.597
N -2.165 -0.712 -3.141
N -1.794 -1.872 -2.560
C -1.037 -1.417 -1.585
O -0.294 -2.023 -0.632
C -0.045 -0.917 0.290
C 1.172 -1.060 1.157
H 0.332 0.070 2.780
H 2.079 0.145 2.707
H 1.018 2.308 2.080
H 2.000 1.657 0.783
H -0.095 2.503 -0.169
H -1.052 1.519 0.931
H 0.991 0.424 -1.039
H -2.832 -0.704 -3.889
H -0.938 -0.855 0.923
H 1.139 -1.985 1.732
H 2.069 -1.079 0.535

Rotational constants (GHz): 2.392, 0.688, 0.553

**C1CCCC(C[C@@H]2C[C@@H]3CNCO[C@@H]3CS2)CCC1, C16H29NOS**

48
C16H29NOS
C -4.824 1.895 0.773
C -4.439 2.252 -0.664
C -3.108 1.673 -1.139
C -2.962 0.170 -0.860
C -1.725 -0.188 -0.032
C -0.471 -0.071 -0.902
C 0.846 -0.425 -0.223
C 2.018 -0.322 -1.188
C 3.389 -0.443 -0.512
C 4.431 -0.927 -1.522
N 5.717 -1.256 -0.922
C 5.519 -2.182 0.154
O 4.645 -1.709 1.172
C 3.342 -1.375 0.709
C 2.480 -2.600 0.438
S 0.724 -2.130 0.433
C -1.580 0.641 1.250
C -2.837 0.821 2.111
C -3.726 2.047 1.833
H -5.208 0.873 0.818
H -5.666 2.532 1.050
H -5.240 1.916 -1.327
H -4.397 3.340 -0.760
H -2.995 1.879 -2.204
H -2.300 2.217 -0.648
H -2.921 -0.390 -1.797
H -3.847 -0.193 -0.339
H -1.831 -1.237 0.267
H -0.586 -0.711 -1.782
H -0.387 0.961 -1.262
H 1.012 0.251 0.618
H 1.959 0.631 -1.720
H 1.906 -1.109 -1.940
H 3.703 0.540 -0.146
H 4.064 -1.832 -2.014
H 4.572 -0.179 -2.302
H 6.158 -0.418 -0.562
H 5.130 -3.113 -0.270
H 6.461 -2.382 0.656
H 2.893 -0.844 1.549
H 2.604 -3.320 1.245
H 2.737 -3.084 -0.504
H -1.174 1.630 1.010
H -0.820 0.151 1.863
H -2.501 0.906 3.145
H -3.448 -0.086 2.072
H -4.222 2.291 2.775
H -3.093 2.908 1.599

Rotational constants (GHz): 0.965, 0.131, 0.126

**C1CCCC(C[C@@H]2C[C@@H]3CNCO[C@H]3CS2)CCC1, C16H29NOS**

48
C16H29NOS
C -1.442 -0.128 -4.797
C -0.979 -1.525 -4.369
C 0.276 -1.617 -3.483
C 0.092 -1.515 -1.963
C 0.169 -0.116 -1.343
C -0.257 -0.152 0.125
C 0.511 -1.111 1.037
C 0.019 -1.024 2.498
C 0.913 -0.218 3.443
C 0.162 0.137 4.726
N 0.915 1.027 5.602
C 1.381 2.167 4.869
O 2.166 1.841 3.728
C 1.424 1.063 2.796
C 2.353 0.822 1.602
S 2.309 -0.871 0.962
C -0.645 0.941 -2.094
C -2.093 0.524 -2.390
C -2.444 0.569 -3.875
H -1.907 -0.202 -5.783
H -0.560 0.500 -4.940
H -1.803 -2.062 -3.887
H -0.757 -2.083 -5.281
H 0.726 -2.592 -3.681
H 1.011 -0.879 -3.818
H 0.874 -2.114 -1.493
H -0.854 -1.995 -1.689
H 1.218 0.192 -1.375
H -1.316 -0.428 0.184
H -0.188 0.861 0.534
H 0.371 -2.130 0.676
H -0.087 -2.029 2.909
H -0.982 -0.580 2.492
H 1.790 -0.815 3.704
H -0.110 -0.764 5.276
H -0.770 0.648 4.464
H 1.709 0.536 5.994
H 2.014 2.786 5.497
H 0.506 2.742 4.545
H 0.553 1.655 2.475
H 3.376 0.984 1.938
H 2.144 1.528 0.800
H -0.627 1.865 -1.512
H -0.135 1.173 -3.028
H -2.795 1.155 -1.842
H -2.264 -0.490 -2.025
H -3.428 0.114 -4.014
H -2.539 1.610 -4.195

Rotational constants (GHz): 0.830, 0.144, 0.138

**C1CCCC(C[C@@H]2C[C@H]3CNCO[C@H]3CS2)CCC1, C16H29NOS**

48
C16H29NOS
C -3.787 0.983 -1.817
C -4.114 1.976 -0.694
C -3.820 1.537 0.738
C -2.354 1.337 1.107
C -1.604 0.230 0.360
C -0.238 0.029 1.020
C 0.749 -0.815 0.218
C 2.094 -0.960 0.952
C 3.050 0.184 0.634
C 4.163 0.379 1.664
N 5.231 -0.613 1.579
C 5.710 -0.694 0.231
O 4.700 -1.016 -0.716
C 3.665 -0.038 -0.754
C 2.650 -0.584 -1.757
S 0.967 -0.033 -1.427
C -2.397 -1.088 0.289
C -3.038 -1.386 -1.067
C -4.175 -0.477 -1.538
H -4.316 1.325 -2.708
H -2.728 1.029 -2.075
H -5.184 2.196 -0.747
H -3.601 2.920 -0.895
H -4.230 2.295 1.408
H -4.377 0.624 0.956
H -1.814 2.278 0.967
H -2.305 1.110 2.177
H -1.419 0.573 -0.659
H -0.383 -0.453 1.994
H 0.218 1.006 1.210
H 0.327 -1.806 0.048
H 2.565 -1.908 0.687
H 1.887 -0.997 2.026
H 2.473 1.111 0.591
H 4.626 1.357 1.506
H 3.753 0.376 2.674
H 4.891 -1.522 1.868
H 6.154 0.274 -0.030
H 6.458 -1.476 0.142
H 4.085 0.911 -1.111
H 2.891 -0.274 -2.771
H 2.690 -1.672 -1.726
H -1.728 -1.921 0.518
H -3.159 -1.103 1.075
H -2.247 -1.367 -1.824
H -3.416 -2.411 -1.044
H -5.001 -0.513 -0.822
H -4.564 -0.914 -2.460

Rotational constants (GHz): 0.874, 0.148, 0.140